# Computed acidities of C#CCC=Cc1ccccc1 (isolated molecules, 298.15 K, ±0.5 kcal/mol)

ion formed: atom; deprotonation enthalpy (kcal/mol)
[C-]#CCC=Cc1ccccc1: C; 376.0